# Conformers (calculated, gas phase, atoms numbered as in the SMILES, hydrogens last, from a machine-learned potential, ±0.1 kcal/mol)

## C[C@@H](c1ccccc1)[C@@H]1SCCCC[C@H]2CCCCCS[C@H]21

conformer,shape,energy above the lowest (kcal/mol)
1,C1-C2-C3-C4 -115°; C1-C2-C9-S10 -56°,0.00
2,C1-C2-C3-C4 -149°; C1-C2-C9-S10 -69°,0.34
3,C1-C2-C3-C4 33°; C1-C2-C9-S10 -66°,1.87
4,C1-C2-C3-C4 -107°; C1-C2-C9-S10 -166°,3.35

## CC(C)(C)CO[SiH2]Oc1ccccc1

conformer,shape,energy above the lowest (kcal/mol)
1,C1-C2-C5-O6 178°; C2-C5-O6-Si7 -177°; C5-O6-Si7-O8 50°; O6-Si7-O8-C9 61°; Si7-O8-C9-C10 -17°,0.00
2,C1-C2-C5-O6 179°; C2-C5-O6-Si7 -172°; C5-O6-Si7-O8 52°; O6-Si7-O8-C9 61°; Si7-O8-C9-C10 172°,0.03
3,C1-C2-C5-O6 -60°; C2-C5-O6-Si7 -153°; C5-O6-Si7-O8 54°; O6-Si7-O8-C9 48°; Si7-O8-C9-C10 -143°,0.09
4,C1-C2-C5-O6 57°; C2-C5-O6-Si7 119°; C5-O6-Si7-O8 -82°; O6-Si7-O8-C9 -67°; Si7-O8-C9-C10 15°,0.18
5,C1-C2-C5-O6 61°; C2-C5-O6-Si7 172°; C5-O6-Si7-O8 -81°; O6-Si7-O8-C9 56°; Si7-O8-C9-C10 80°,0.73

## C[C@H]1C=C[C@H](B(O)O)C=C1

conformer,shape,energy above the lowest (kcal/mol)
1,C4-C5-B6-O7 157°; C5-B6-O7-H18 176°; C5-B6-O8-H19 2°,0.00
2,C4-C5-B6-O7 157°; C5-B6-O7-H18 176°; C5-B6-O8-H19 2°,0.00
3,C4-C5-B6-O7 -157°; C5-B6-O7-H18 -177°; C5-B6-O8-H19 177°,4.72

## OCC[C@@H](c1ccccc1)C1CC1

conformer,shape,energy above the lowest (kcal/mol)
1,H14-O1-C2-C3 59°; O1-C2-C3-C4 -78°; C2-C3-C4-C5 61°; C3-C4-C5-C6 -115°; C3-C4-C11-C12 83°,0.00
2,H14-O1-C2-C3 -178°; O1-C2-C3-C4 -59°; C2-C3-C4-C5 174°; C3-C4-C5-C6 63°; C3-C4-C11-C12 90°,0.30
3,H14-O1-C2-C3 175°; O1-C2-C3-C4 177°; C2-C3-C4-C5 60°; C3-C4-C5-C6 -123°; C3-C4-C11-C12 83°,0.56
4,H14-O1-C2-C3 -178°; O1-C2-C3-C4 61°; C2-C3-C4-C5 63°; C3-C4-C5-C6 71°; C3-C4-C11-C12 45°,1.22
5,H14-O1-C2-C3 58°; O1-C2-C3-C4 -180°; C2-C3-C4-C5 173°; C3-C4-C5-C6 -117°; C3-C4-C11-C12 91°,1.23

## CC(=O)c1cc(/C=N/O)c(/C=N\O)cc1C(C)(C)C

conformer,shape,energy above the lowest (kcal/mol)
1,C1-C2-C4-C5 65°; C5-C6-C7-N8 -9°; C7-N8-O9-H25 180°; C6-C10-C11-N12 -57°; C11-N12-O13-H27 -179°,0.00
2,C1-C2-C4-C5 64°; C5-C6-C7-N8 6°; C7-N8-O9-H25 -179°; C6-C10-C11-N12 59°; C11-N12-O13-H27 179°,0.09
3,C1-C2-C4-C5 65°; C5-C6-C7-N8 8°; C7-N8-O9-H25 -180°; C6-C10-C11-N12 -139°; C11-N12-O13-H27 177°,0.37
4,C1-C2-C4-C5 67°; C5-C6-C7-N8 167°; C7-N8-O9-H25 178°; C6-C10-C11-N12 143°; C11-N12-O13-H27 -175°,0.80

## CC(=O)c1cc(/C=N\O)c(/C=N/O)cc1C(C)(C)C

conformer,shape,energy above the lowest (kcal/mol)
1,C1-C2-C4-C5 65°; C5-C6-C7-N8 -40°; C7-N8-O9-H25 -176°; C6-C10-C11-N12 167°; C11-N12-O13-H27 179°,0.00
2,C1-C2-C4-C5 65°; C5-C6-C7-N8 38°; C7-N8-O9-H25 176°; C6-C10-C11-N12 -166°; C11-N12-O13-H27 -180°,0.29
3,C1-C2-C4-C5 -65°; C5-C6-C7-N8 -38°; C7-N8-O9-H25 -175°; C6-C10-C11-N12 -17°; C11-N12-O13-H27 178°,0.49
4,C1-C2-C4-C5 93°; C5-C6-C7-N8 40°; C7-N8-O9-H25 177°; C6-C10-C11-N12 -165°; C11-N12-O13-H27 -179°,2.57